Calculated bond strengths (isolated molecules, 298.15 K, from a machine-learned potential, ±0.6 kcal/mol)

**O=C(O)COC(=O)c1cccc(Cl)c1**

bond	radicals formed	bond dissociation enthalpy (kcal/mol)
C-O	O=[C]COC(=O)c1cccc(Cl)c1 + hydroxyl radical, [OH]	109.2
C-C	O=[C]O + [CH2]OC(=O)c1cccc(Cl)c1	89.4
C-O	[CH2]C(=O)O + [O]C(=O)c1cccc(Cl)c1	83.2
C-O	[O]CC(=O)O + O=[C]c1cccc(Cl)c1	101.5
C-C	O=[C]OCC(=O)O + Clc1c[c]ccc1	108.8
C-Cl	O=C(O)COC(=O)c1c[c]ccc1 + chlorine atom, [Cl]	96.7
O-H	[O]C(=O)COC(=O)c1cccc(Cl)c1 + hydrogen atom, [H]	111.5
C-H	O=C(O)[CH]OC(=O)c1cccc(Cl)c1 + hydrogen atom, [H]	92.4
C-H	O=C(O)COC(=O)c1[c]ccc(Cl)c1 + hydrogen atom, [H]	114.6
C-H	O=C(O)COC(=O)c1c[c]cc(Cl)c1 + hydrogen atom, [H]	113.3
C-H	O=C(O)COC(=O)c1cc[c]c(Cl)c1 + hydrogen atom, [H]	114.6
C-H	O=C(O)COC(=O)c1[c]c(Cl)ccc1 + hydrogen atom, [H]	115.6

**O=C(O)COC(=O)c1cccc(F)c1**

bond	radicals formed	bond dissociation enthalpy (kcal/mol)
C-O	O=[C]COC(=O)c1cccc(F)c1 + hydroxyl radical, [OH]	109.2
C-C	O=[C]O + [CH2]OC(=O)c1cccc(F)c1	89.4
C-O	[CH2]C(=O)O + [O]C(=O)c1cccc(F)c1	83.1
C-O	[O]CC(=O)O + O=[C]c1cccc(F)c1	101.4
C-C	O=[C]OCC(=O)O + Fc1c[c]ccc1	108.9
C-F	O=C(O)COC(=O)c1c[c]ccc1 + fluorine atom, [F]	126.3
O-H	[O]C(=O)COC(=O)c1cccc(F)c1 + hydrogen atom, [H]	111.5
C-H	O=C(O)[CH]OC(=O)c1cccc(F)c1 + hydrogen atom, [H]	92.3
C-H	O=C(O)COC(=O)c1[c]ccc(F)c1 + hydrogen atom, [H]	114.8
C-H	O=C(O)COC(=O)c1c[c]cc(F)c1 + hydrogen atom, [H]	113.4
C-H	O=C(O)COC(=O)c1cc[c]c(F)c1 + hydrogen atom, [H]	115.4
C-H	O=C(O)COC(=O)c1[c]c(F)ccc1 + hydrogen atom, [H]	116.4

**O=C(O)COC(=O)c1cccc([N+](=O)[O-])c1**

bond	radicals formed	bond dissociation enthalpy (kcal/mol)
C-O	O=[C]COC(=O)c1cccc([N+](=O)[O-])c1 + hydroxyl radical, [OH]	109.4
C-C	O=[C]O + [CH2]OC(=O)c1cccc([N+](=O)[O-])c1	89.6
C-O	[CH2]C(=O)O + [O]C(=O)c1cccc([N+](=O)[O-])c1	84.1
C-O	[O]CC(=O)O + O=[C]c1cccc([N+](=O)[O-])c1	102.2
C-C	O=[C]OCC(=O)O + O=[N+]([O-])c1c[c]ccc1	109.0
O-H	[O]C(=O)COC(=O)c1cccc([N+](=O)[O-])c1 + hydrogen atom, [H]	111.8
C-H	O=C(O)[CH]OC(=O)c1cccc([N+](=O)[O-])c1 + hydrogen atom, [H]	93.0
C-H	O=C(O)COC(=O)c1[c]ccc([N+](=O)[O-])c1 + hydrogen atom, [H]	114.8
C-H	O=C(O)COC(=O)c1c[c]cc([N+](=O)[O-])c1 + hydrogen atom, [H]	113.9
C-H	O=C(O)COC(=O)c1cc[c]c([N+](=O)[O-])c1 + hydrogen atom, [H]	115.7
C-H	O=C(O)COC(=O)c1[c]c([N+](=O)[O-])ccc1 + hydrogen atom, [H]	116.7
C-N	O=C(O)COC(=O)c1c[c]ccc1 + O=[N+][O-]	72.9

**O=C(O)COC(=O)c1ccccc1**

bond	radicals formed	bond dissociation enthalpy (kcal/mol)
C-O	O=[C]COC(=O)c1ccccc1 + hydroxyl radical, [OH]	109.1
C-C	O=[C]O + [CH2]OC(=O)c1ccccc1	89.3
C-O	[CH2]C(=O)O + [O]C(=O)c1ccccc1	82.6
C-O	[O]CC(=O)O + O=[C]c1ccccc1	101.1
C-C	O=[C]OCC(=O)O + phenyl radical, [c]1ccccc1	109.2
O-H	[O]C(=O)COC(=O)c1ccccc1 + hydrogen atom, [H]	111.2
C-H	O=C(O)[CH]OC(=O)c1ccccc1 + hydrogen atom, [H]	92.0
C-H	O=C(O)COC(=O)c1[c]cccc1 + hydrogen atom, [H]	113.8
C-H	O=C(O)COC(=O)c1c[c]ccc1 + hydrogen atom, [H]	113.0
C-H	O=C(O)COC(=O)c1cc[c]cc1 + hydrogen atom, [H]	112.8

**O=C(O)c1cccc(C(=O)OCBr)c1**

bond	radicals formed	bond dissociation enthalpy (kcal/mol)
C-O	O=[C]c1cccc(C(=O)OCBr)c1 + hydroxyl radical, [OH]	110.0
C-C	O=[C]O + O=C(OCBr)c1c[c]ccc1	106.7
C-C	O=C(O)c1c[c]ccc1 + O=[C]OCBr	108.6
C-O	O=[C]c1cccc(C(=O)O)c1 + [O]CBr	97.0
C-O	[O]C(=O)c1cccc(C(=O)O)c1 + [CH2]Br	87.1
C-Br	[CH2]OC(=O)c1cccc(C(=O)O)c1 + bromine atom, [Br]	67.7
O-H	[O]C(=O)c1cccc(C(=O)OCBr)c1 + hydrogen atom, [H]	110.1
C-H	O=C(O)c1[c]ccc(C(=O)OCBr)c1 + hydrogen atom, [H]	115.2
C-H	O=C(O)c1c[c]cc(C(=O)OCBr)c1 + hydrogen atom, [H]	113.6
C-H	O=C(OCBr)c1[c]ccc(C(=O)O)c1 + hydrogen atom, [H]	115.1
C-H	O=C(O)c1cccc(C(=O)O[CH]Br)c1 + hydrogen atom, [H]	99.5
C-H	O=C(O)c1[c]c(C(=O)OCBr)ccc1 + hydrogen atom, [H]	115.0

**O=C(O)c1cccc(C(=O)OCC(F)(F)F)c1**

bond	radicals formed	bond dissociation enthalpy (kcal/mol)
C-O	O=[C]c1cccc(C(=O)OCC(F)(F)F)c1 + hydroxyl radical, [OH]	110.0
C-C	O=[C]O + O=C(OCC(F)(F)F)c1c[c]ccc1	106.5
C-C	O=C(O)c1c[c]ccc1 + O=[C]OCC(F)(F)F	109.1
C-O	O=[C]c1cccc(C(=O)O)c1 + [O]CC(F)(F)F	100.5
C-O	[O]C(=O)c1cccc(C(=O)O)c1 + [CH2]C(F)(F)F	88.2
C-C	[CH2]OC(=O)c1cccc(C(=O)O)c1 + F[C](F)F	96.0
C-F	O=C(O)c1cccc(C(=O)OC[C](F)F)c1 + fluorine atom, [F]	126.8
O-H	[O]C(=O)c1cccc(C(=O)OCC(F)(F)F)c1 + hydrogen atom, [H]	110.2
C-H	O=C(O)c1[c]ccc(C(=O)OCC(F)(F)F)c1 + hydrogen atom, [H]	114.3
C-H	O=C(O)c1c[c]cc(C(=O)OCC(F)(F)F)c1 + hydrogen atom, [H]	113.5
C-H	O=C(OCC(F)(F)F)c1[c]ccc(C(=O)O)c1 + hydrogen atom, [H]	114.2
C-H	O=C(O)c1cccc(C(=O)O[CH]C(F)(F)F)c1 + hydrogen atom, [H]	99.8
C-H	O=C(O)c1[c]c(C(=O)OCC(F)(F)F)ccc1 + hydrogen atom, [H]	116.1

**O=C(O)c1cccc(C(=O)OCC2CC2)c1**

bond	radicals formed	bond dissociation enthalpy (kcal/mol)
C-O	O=[C]c1cccc(C(=O)OCC2CC2)c1 + hydroxyl radical, [OH]	109.7
C-C	O=[C]O + O=C(OCC1CC1)c1c[c]ccc1	106.8
C-C	O=C(O)c1c[c]ccc1 + O=[C]OCC1CC1	107.3
C-O	O=[C]c1cccc(C(=O)O)c1 + [O]CC1CC1	100.8
C-O	[O]C(=O)c1cccc(C(=O)O)c1 + [CH2]C1CC1	87.8
C-C	[CH2]OC(=O)c1cccc(C(=O)O)c1 + [CH]1CC1	98.9
O-H	[O]C(=O)c1cccc(C(=O)OCC2CC2)c1 + hydrogen atom, [H]	109.7
C-H	O=C(O)c1[c]ccc(C(=O)OCC2CC2)c1 + hydrogen atom, [H]	114.1
C-H	O=C(O)c1c[c]cc(C(=O)OCC2CC2)c1 + hydrogen atom, [H]	113.4
C-H	O=C(OCC1CC1)c1[c]ccc(C(=O)O)c1 + hydrogen atom, [H]	114.0
C-H	O=C(O)c1cccc(C(=O)O[CH]C2CC2)c1 + hydrogen atom, [H]	95.9
C-H	O=C(O)c1cccc(C(=O)OC[C]2CC2)c1 + hydrogen atom, [H]	107.4
C-H	O=C(O)c1cccc(C(=O)OCC2[CH]C2)c1 + hydrogen atom, [H]	109.2
C-H	O=C(O)c1[c]c(C(=O)OCC2CC2)ccc1 + hydrogen atom, [H]	114.9

**O=C(O)c1cccc(C(=O)OCCO)c1**

bond	radicals formed	bond dissociation enthalpy (kcal/mol)
C-O	O=[C]c1cccc(C(=O)OCCO)c1 + hydroxyl radical, [OH]	109.7
C-C	O=[C]O + O=C(OCCO)c1c[c]ccc1	106.5
C-C	O=C(O)c1c[c]ccc1 + O=[C]OCCO	107.6
C-O	O=[C]c1cccc(C(=O)O)c1 + [O]CCO	100.5
C-O	[O]C(=O)c1cccc(C(=O)O)c1 + [CH2]CO	90.8
C-C	[CH2]OC(=O)c1cccc(C(=O)O)c1 + [CH2]O	87.0
C-O	[CH2]COC(=O)c1cccc(C(=O)O)c1 + hydroxyl radical, [OH]	95.5
O-H	[O]C(=O)c1cccc(C(=O)OCCO)c1 + hydrogen atom, [H]	109.8
C-H	O=C(O)c1[c]ccc(C(=O)OCCO)c1 + hydrogen atom, [H]	114.7
C-H	O=C(O)c1c[c]cc(C(=O)OCCO)c1 + hydrogen atom, [H]	113.4
C-H	O=C(OCCO)c1[c]ccc(C(=O)O)c1 + hydrogen atom, [H]	114.0
C-H	O=C(O)c1cccc(C(=O)O[CH]CO)c1 + hydrogen atom, [H]	99.3
C-H	O=C(O)c1cccc(C(=O)OC[CH]O)c1 + hydrogen atom, [H]	91.2
O-H	[O]CCOC(=O)c1cccc(C(=O)O)c1 + hydrogen atom, [H]	106.6
C-H	O=C(O)c1[c]c(C(=O)OCCO)ccc1 + hydrogen atom, [H]	115.0